**Reaction enthalpies from bond strengths (computed, isolated molecules, 298.15 K, bond dissociation enthalpies in kJ/mol, from a machine-learned potential, ±1.8 kJ/mol)**

NCCCCCO + bromine, BrBr -> NC(Br)CCCCO + hydrogen bromide, Br: ΔH -73 kJ/mol
  broken: C-H in NCCCCCO 384, Br-Br in bromine, BrBr 192
  formed: C-Br in NC(Br)CCCCO 284, H-Br in hydrogen bromide, Br 365

NCCCCN + ammonia, N -> NCN + CCCN: ΔH 24 kJ/mol
  broken: C-C in NCCCCN 341, N-H in ammonia, N 449
  formed: C-N in NCN 342, C-H in CCCN 424

NCCCN + hydrogen peroxide, OO -> hydroxylamine, NO + NCCCO: ΔH -103 kJ/mol
  broken: N-C in NCCCN 359, O-O in hydrogen peroxide, OO 210
  formed: N-O in hydroxylamine, NO 266, C-O in NCCCO 406